Geometry and vibrations, calculated (gas phase, Å, at the energy minimum)

CC(C)C[C@](O)(F)C#N, C6H10FNO

19
C6H10FNO
O 1.55 -0.17 2.47
C 0.09 0.45 0.74
H 0.76 0.97 -1.90
H 0.60 1.41 0.64
C -1.77 1.12 -0.75
C 0.67 -1.94 1.18
C 1.15 -0.53 1.20
F 2.24 -0.50 0.35
C -0.67 0.09 -0.54
H -0.37 -0.14 -2.66
C 0.23 0.03 -1.77
N 0.27 -3.03 1.19
H -1.13 -0.89 -0.40
H 0.97 -0.76 -1.70
H -1.35 2.12 -0.89
H -2.36 0.88 -1.63
H 2.20 -0.80 2.78
H -2.45 1.17 0.11
H -0.62 0.54 1.57

Vibrational wavenumbers, cm⁻¹: 30, 95, 138, 192, 212, 236, 262, 302, 330, 370, 407, 428, 455, 505, 590, 662, 742, 846, 883, 938, 975, 982, 1021, 1111, 1128, 1183, 1208, 1214, 1292, 1338, 1377, 1400, 1411, 1419, 1431, 1472, 1495, 1502, 1514, 1520, 2292, 3030, 3032, 3038, 3052, 3103, 3106, 3111, 3119, 3137, 3811
Zero-point energy: 409 kJ/mol
Entropy at 298.15 K (vibrations below 60 cm^-1 counted as 60): 408.1 J/(mol K)
Rotational constants (GHz): 2.262, 1.107, 1.034

CC(=O)Nc1ccc(OC(C)=O)nn1, C8H9N3O3

23
C8H9N3O3
H 4.65 2.72 0.56
H 4.65 2.55 2.33
C -0.94 -0.28 -0.67
C 4.46 2.05 1.39
H -0.89 -1.60 1.04
O 2.21 1.75 2.21
H -4.19 -2.36 -2.29
C 3.03 1.61 1.35
C -0.36 -0.86 0.47
N -0.34 0.64 -1.42
N -2.21 -0.59 -1.15
N 0.88 1.06 -1.09
H 5.10 1.18 1.28
H -2.47 -0.07 -1.97
H 1.43 -0.80 1.65
C -4.36 -1.65 -1.48
C 1.47 0.55 -0.04
O -2.87 -2.21 0.31
O 2.76 0.99 0.16
H -5.14 -2.04 -0.84
H -4.67 -0.70 -1.91
C -3.09 -1.52 -0.67
C 0.90 -0.42 0.79

Vibrational wavenumbers, cm⁻¹: 29, 34, 40, 61, 72, 91, 105, 168, 203, 278, 326, 359, 385, 438, 457, 532, 542, 585, 598, 615, 645, 663, 702, 774, 820, 860, 872, 935, 984, 1007, 1017, 1030, 1060, 1061, 1072, 1133, 1211, 1242, 1260, 1274, 1285, 1392, 1408, 1410, 1461, 1479, 1480, 1487, 1496, 1549, 1618, 1634, 1765, 1826, 3056, 3069, 3132, 3145, 3172, 3186, 3227, 3258, 3615
Zero-point energy: 453 kJ/mol
Entropy at 298.15 K (vibrations below 60 cm^-1 counted as 60): 497.4 J/(mol K)
Rotational constants (GHz): 2.561, 0.289, 0.270

N[C@](N[C@]12CCCC[C@@H]1CCS2)(C(=O)O)c1nnn[nH]1, C11H18N6O2S

38
C11H18N6O2S
H -2.49 1.43 2.50
H -3.08 2.08 0.23
C 1.56 -2.05 0.09
N 2.09 -3.17 1.82
N 3.17 -2.55 1.47
N -0.24 -0.45 -0.64
H -3.58 0.21 1.85
H 0.58 -3.35 -1.73
H 0.11 0.90 2.49
H 0.20 0.20 -2.45
C 0.95 2.64 -1.04
O 1.05 0.05 -2.90
H -1.62 -0.75 3.11
H -0.88 1.85 -1.94
C 0.78 -1.43 -1.04
C -2.58 0.63 1.76
S 1.64 1.36 0.08
C -2.39 1.25 0.36
H -0.75 2.42 1.04
N 1.07 -2.88 0.98
H 3.53 -1.32 -0.15
C -1.53 -0.44 2.07
C -0.10 0.06 1.83
O 2.87 -1.07 -2.24
H 1.40 2.53 -2.02
H 1.22 3.61 -0.63
H -1.05 -1.00 -0.38
H -1.71 -1.34 1.48
C 0.04 0.57 0.39
H -1.08 3.40 -1.16
N 0.03 -2.50 -1.69
C -0.58 2.44 -1.07
H -0.21 -2.23 -2.64
H -2.63 0.52 -0.42
C -0.96 1.73 0.21
N 2.85 -1.84 0.38
C 1.71 -0.78 -2.08
H 0.61 -0.73 2.06

Vibrational wavenumbers, cm⁻¹: 19, 42, 81, 94, 123, 138, 141, 165, 182, 196, 208, 228, 251, 271, 294, 311, 333, 364, 387, 409, 422, 433, 472, 504, 530, 534, 563, 628, 662, 689, 706, 740, 742, 764, 774, 787, 805, 829, 842, 856, 867, 871, 908, 936, 957, 980, 992, 999, 1008, 1028, 1074, 1080, 1084, 1089, 1100, 1104, 1116, 1137, 1150, 1156, 1166, 1197, 1216, 1242, 1250, 1254, 1278, 1282, 1295, 1300, 1315, 1348, 1362, 1370, 1372, 1376, 1387, 1400, 1418, 1442, 1468, 1492, 1493, 1500, 1505, 1513, 1520, 1576, 1655, 1833, 3013, 3024, 3032, 3033, 3054, 3057, 3077, 3079, 3085, 3091, 3100, 3133, 3138, 3508, 3510, 3522, 3608, 3627
Zero-point energy: 823 kJ/mol
Entropy at 298.15 K (vibrations below 60 cm^-1 counted as 60): 557.7 J/(mol K)
Rotational constants (GHz): 0.460, 0.324, 0.256

N[C@](N[C@@]12CCCC[C@@H]1CCS2)(C(=O)O)c1nnn[nH]1, C11H18N6O2S

38
C11H18N6O2S
C -2.19 0.11 2.03
C 1.12 -1.78 -0.22
H -2.81 0.55 0.03
C 2.18 -0.75 -0.54
H -0.60 -1.95 0.74
C -2.17 -0.17 0.53
C -0.71 2.31 -0.69
H -1.60 -0.63 2.57
H 2.42 -3.28 0.24
H -2.57 -1.16 0.30
S -0.91 -0.06 -1.93
H 0.16 2.64 1.92
O -0.47 -3.11 -1.38
N 3.44 0.70 -1.57
C -0.76 -0.07 -0.06
H -2.30 2.24 1.84
C -0.23 1.63 1.76
H 1.98 -2.34 1.50
H 0.43 0.95 2.30
N 2.46 -0.20 -1.73
H 0.95 1.23 0.03
H -3.22 0.02 2.40
N 0.01 -1.18 0.48
N 1.63 -2.81 0.68
H -1.64 1.71 3.38
C -0.11 1.29 0.27
H -0.20 3.27 -0.61
O 1.45 -2.70 -2.46
N 2.97 -0.21 0.36
H 2.08 -0.43 -2.63
H -0.63 -3.61 -2.20
C -1.64 1.50 2.31
H 0.50 1.84 -2.42
C -0.53 1.71 -2.08
H -1.20 2.14 -2.83
H -1.77 2.47 -0.49
N 3.74 0.69 -0.32
C 0.73 -2.55 -1.50

Vibrational wavenumbers, cm⁻¹: 37, 57, 78, 86, 102, 118, 142, 154, 172, 196, 220, 248, 266, 274, 292, 319, 341, 358, 372, 387, 390, 431, 465, 471, 516, 547, 577, 606, 622, 631, 671, 702, 713, 732, 741, 773, 794, 808, 836, 854, 877, 901, 906, 934, 964, 967, 988, 1011, 1030, 1036, 1052, 1066, 1080, 1082, 1093, 1109, 1115, 1137, 1152, 1167, 1197, 1210, 1220, 1232, 1244, 1254, 1295, 1299, 1310, 1316, 1321, 1352, 1363, 1371, 1375, 1384, 1396, 1404, 1407, 1454, 1482, 1486, 1492, 1495, 1503, 1506, 1520, 1579, 1653, 1802, 3024, 3035, 3038, 3041, 3053, 3056, 3079, 3079, 3081, 3087, 3097, 3105, 3127, 3485, 3539, 3571, 3645, 3769
Zero-point energy: 823 kJ/mol
Entropy at 298.15 K (vibrations below 60 cm^-1 counted as 60): 563.5 J/(mol K)
Rotational constants (GHz): 0.447, 0.314, 0.278

CN(C)c1cccc(S(=O)(=O)NCC(F)(F)F)c1, C10H13F3N2O2S

31
C10H13F3N2O2S
O 0.04 2.76 2.21
O -1.23 0.68 2.77
H 2.74 -3.63 -0.41
C 0.21 -0.72 0.65
H -0.59 -1.16 1.22
C 0.46 0.64 0.80
H 2.74 -1.38 -1.51
H -0.21 -4.54 0.22
C -0.13 -3.50 0.51
C -2.82 3.59 -0.74
F -2.56 4.35 -1.81
F -3.72 2.67 -1.11
H 1.46 -4.66 -1.07
H 0.23 -3.45 1.55
C 1.02 -1.49 -0.21
H -1.09 2.44 -1.11
H -1.12 -3.06 0.47
C 2.08 -0.83 -0.87
F -3.39 4.36 0.18
H 1.68 2.34 0.31
C 1.50 1.29 0.14
C -1.55 2.94 -0.25
H 2.04 -3.30 -2.01
N -1.86 2.04 0.84
N 0.77 -2.83 -0.41
H 3.14 0.99 -1.20
C 2.31 0.53 -0.69
H -0.89 3.72 0.12
S -0.63 1.57 1.82
C 1.82 -3.64 -1.00
H -2.45 1.26 0.59

Vibrational wavenumbers, cm⁻¹: 16, 28, 36, 60, 80, 116, 120, 132, 162, 172, 189, 205, 275, 280, 296, 314, 326, 364, 385, 423, 451, 475, 511, 524, 542, 549, 560, 600, 620, 647, 672, 699, 702, 795, 831, 855, 877, 888, 899, 984, 986, 990, 1011, 1088, 1110, 1128, 1137, 1144, 1156, 1185, 1193, 1203, 1208, 1217, 1273, 1293, 1328, 1337, 1353, 1389, 1397, 1427, 1450, 1470, 1477, 1488, 1498, 1499, 1503, 1520, 1531, 1543, 1614, 1650, 2994, 3000, 3044, 3089, 3090, 3140, 3142, 3149, 3192, 3221, 3227, 3231, 3564
Zero-point energy: 619 kJ/mol
Entropy at 298.15 K (vibrations below 60 cm^-1 counted as 60): 568.7 J/(mol K)
Rotational constants (GHz): 0.629, 0.190, 0.182